Conformers, computed (isolated molecules, atoms numbered as in the SMILES, hydrogens last, ±0.4 kJ/mol):

**C1CC[C@H]2CNCSCC[C@@H]2C1**

{"conformer": "1", "shape": "C5 on C4 equatorial; C10 on C11 equatorial", "relative_energy_kj_per_mol": 0.0}
{"conformer": "2", "shape": "differs in other angles", "relative_energy_kj_per_mol": 6.5}
{"conformer": "3", "shape": "differs in other angles", "relative_energy_kj_per_mol": 12.4}
{"conformer": "4", "shape": "differs in other angles", "relative_energy_kj_per_mol": 16.6}
{"conformer": "5", "shape": "differs in other angles", "relative_energy_kj_per_mol": 19.0}

**C#CCCN(C)/C=C/C(N)=O**

{"conformer": "1", "shape": "C2-C3-C4-N5 -179°; C3-C4-N5-C6 72°; C4-N5-C7-C8 161°; C7-C8-C9-N10 178°; C8-C9-N10-H22 17°", "relative_energy_kj_per_mol": 0.0}
{"conformer": "2", "shape": "C2-C3-C4-N5 -61°; C3-C4-N5-C6 -66°; C4-N5-C7-C8 -165°; C7-C8-C9-N10 180°; C8-C9-N10-H22 169°", "relative_energy_kj_per_mol": 0.4}
{"conformer": "3", "shape": "C2-C3-C4-N5 -67°; C3-C4-N5-C6 83°; C4-N5-C7-C8 166°; C7-C8-C9-N10 178°; C8-C9-N10-H22 170°", "relative_energy_kj_per_mol": 0.5}
{"conformer": "4", "shape": "C2-C3-C4-N5 66°; C3-C4-N5-C6 -84°; C4-N5-C7-C8 -166°; C7-C8-C9-N10 -179°; C8-C9-N10-H22 -3°", "relative_energy_kj_per_mol": 0.8}
{"conformer": "5", "shape": "C2-C3-C4-N5 177°; C3-C4-N5-C6 83°; C4-N5-C7-C8 -6°; C7-C8-C9-N10 -179°; C8-C9-N10-H22 -170°", "relative_energy_kj_per_mol": 1.3}

**C#CCCN(C)/C=C\C(N)=O**

{"conformer": "1", "shape": "C2-C3-C4-N5 61°; C3-C4-N5-C6 -104°; C4-N5-C7-C8 13°; C7-C8-C9-N10 -168°; C8-C9-N10-H22 173°", "relative_energy_kj_per_mol": 0.0}
{"conformer": "2", "shape": "C2-C3-C4-N5 -65°; C3-C4-N5-C6 -79°; C4-N5-C7-C8 -164°; C7-C8-C9-N10 -167°; C8-C9-N10-H22 24°", "relative_energy_kj_per_mol": 4.0}
{"conformer": "3", "shape": "C2-C3-C4-N5 179°; C3-C4-N5-C6 -75°; C4-N5-C7-C8 -178°; C7-C8-C9-N10 165°; C8-C9-N10-H22 -24°", "relative_energy_kj_per_mol": 5.4}
{"conformer": "4", "shape": "C2-C3-C4-N5 64°; C3-C4-N5-C6 72°; C4-N5-C7-C8 -176°; C7-C8-C9-N10 -164°; C8-C9-N10-H22 174°", "relative_energy_kj_per_mol": 5.5}

**COC(=O)c1cc(C(C)=O)nc(C)n1**

{"conformer": "1", "shape": "C1-O2-C3-O4 0°; O2-C3-C5-C6 180°; C6-C7-C8-C9 180°", "relative_energy_kj_per_mol": 0.0}
{"conformer": "2", "shape": "C1-O2-C3-O4 0°; O2-C3-C5-C6 0°; C6-C7-C8-C9 180°", "relative_energy_kj_per_mol": 3.1}
{"conformer": "3", "shape": "C1-O2-C3-O4 0°; O2-C3-C5-C6 -180°; C6-C7-C8-C9 -1°", "relative_energy_kj_per_mol": 18.8}
{"conformer": "4", "shape": "C1-O2-C3-O4 0°; O2-C3-C5-C6 0°; C6-C7-C8-C9 0°", "relative_energy_kj_per_mol": 24.8}

**CC(C)COc1cccc(N(C)C)c1**

{"conformer": "1", "shape": "C1-C2-C4-O5 176°; C2-C4-O5-C6 179°; C4-O5-C6-C7 1°; C9-C10-N11-C12 165°", "relative_energy_kj_per_mol": 0.0}
{"conformer": "2", "shape": "C1-C2-C4-O5 -174°; C2-C4-O5-C6 179°; C4-O5-C6-C7 -178°; C9-C10-N11-C12 -16°", "relative_energy_kj_per_mol": 1.1}
{"conformer": "3", "shape": "C1-C2-C4-O5 -62°; C2-C4-O5-C6 177°; C4-O5-C6-C7 1°; C9-C10-N11-C12 -45°", "relative_energy_kj_per_mol": 1.2}
{"conformer": "4", "shape": "C1-C2-C4-O5 63°; C2-C4-O5-C6 -180°; C4-O5-C6-C7 0°; C9-C10-N11-C12 165°", "relative_energy_kj_per_mol": 1.3}
{"conformer": "5", "shape": "C1-C2-C4-O5 -63°; C2-C4-O5-C6 -177°; C4-O5-C6-C7 177°; C9-C10-N11-C12 160°", "relative_energy_kj_per_mol": 2.5}

**CCCBCC#N**

{"conformer": "1", "shape": "C1-C2-C3-B4 68°; C2-C3-B4-C5 -167°; C3-B4-C5-C6 -2°", "relative_energy_kj_per_mol": 0.0}
{"conformer": "2", "shape": "C1-C2-C3-B4 61°; C2-C3-B4-C5 -117°; C3-B4-C5-C6 6°", "relative_energy_kj_per_mol": 3.8}
{"conformer": "3", "shape": "C1-C2-C3-B4 -180°; C2-C3-B4-C5 -117°; C3-B4-C5-C6 2°", "relative_energy_kj_per_mol": 4.0}
{"conformer": "4", "shape": "C1-C2-C3-B4 180°; C2-C3-B4-C5 1°; C3-B4-C5-C6 180°", "relative_energy_kj_per_mol": 4.4}
{"conformer": "5", "shape": "C1-C2-C3-B4 -65°; C2-C3-B4-C5 150°; C3-B4-C5-C6 162°", "relative_energy_kj_per_mol": 4.9}

17
CCCBCC#N conformer 1, 0.0 kJ/mol
C 1.1738 -1.1303 1.6804
C 1.1529 0.3411 1.2915
C 0.4896 0.5527 -0.0664
B -1.0321 0.2754 -0.1539
C -1.7990 0.1503 -1.5294
C -0.9870 0.3621 -2.7207
N -0.3067 0.5406 -3.6389
H 1.7223 -1.7176 0.9433
H 1.6447 -1.2841 2.6500
H 0.1601 -1.5310 1.7363
H 2.1729 0.7279 1.2761
H 0.6140 0.9109 2.0511
H 0.5656 1.6099 -0.3740
H 1.0296 0.0242 -0.8596
H -1.7113 0.1850 0.8251
H -2.6503 0.8344 -1.5416
H -2.2390 -0.8514 -1.5692

17
CCCBCC#N conformer 2, 3.8 kJ/mol
C -0.8739 -1.0058 -1.3510
C -1.2610 -1.1553 0.1152
C -0.2145 -0.5143 1.0482
B -0.0900 1.0070 0.7498
C 1.2146 1.7214 0.2186
C 2.3187 0.8355 -0.1253
N 3.1644 0.0945 -0.3963
H -0.8486 0.0463 -1.6472
H -1.5818 -1.5102 -2.0065
H 0.1169 -1.4215 -1.5347
H -2.2359 -0.6961 0.2883
H -1.3619 -2.2124 0.3620
H 0.7345 -1.0437 0.9458
H -0.5528 -0.6358 2.0830
H -1.0362 1.7202 0.9073
H 0.9639 2.3415 -0.6452
H 1.5435 2.4285 0.9879

17
CCCBCC#N conformer 3, 4.0 kJ/mol
C -1.0154 -1.8168 -1.5630
C -1.0963 -0.7107 -0.5212
C 0.2300 -0.5488 0.2489
B 0.1131 0.5806 1.3085
C 0.9557 1.9163 1.3024
C 1.8748 2.0750 0.1839
N 2.5856 2.1609 -0.7244
H -0.7925 -2.7733 -1.0901
H -1.9527 -1.9185 -2.1084
H -0.2250 -1.6100 -2.2836
H -1.9030 -0.9217 0.1831
H -1.3523 0.2298 -1.0149
H 0.4277 -1.4946 0.7665
H 1.0438 -0.3873 -0.4605
H -0.6814 0.4819 2.1953
H 1.5148 1.9677 2.2417
H 0.2731 2.7694 1.3358

17
CCCBCC#N conformer 4, 4.4 kJ/mol
C 1.5635 0.9068 -1.9420
C 0.4811 0.2695 -1.0828
C 0.7371 0.4561 0.4095
B -0.2773 -0.1313 1.4330
C -1.5527 -0.9253 0.9481
C -2.4272 -1.4277 1.9987
N -3.1078 -1.8183 2.8479
H 2.5391 0.4772 -1.7133
H 1.3730 0.7634 -3.0045
H 1.6231 1.9789 -1.7524
H -0.4889 0.6984 -1.3461
H 0.4151 -0.7963 -1.3144
H 1.7225 0.0496 0.6775
H 0.8436 1.5240 0.6451
H -0.0871 0.0195 2.5989
H -1.2271 -1.7611 0.3212
H -2.1300 -0.2834 0.2757